Bond dissociation enthalpies of O=S(=O)(NCS)c1ccccc1, computed (gas phase, 298.15 K, ±2 kJ/mol)

bond,radicals formed,bond dissociation enthalpy (kJ/mol)
C-H,O=S(=O)(NCS)c1[c]cccc1 + [H],478
C-H,O=S(=O)(NCS)c1cc[c]cc1 + [H],473
C-H,O=S(=O)(NCS)c1c[c]ccc1 + [H],471
N-H,O=S(=O)([N]CS)c1ccccc1 + [H],429
C-H,O=S(=O)(N[CH]S)c1ccccc1 + [H],384
S-H,O=S(=O)(NC[S])c1ccccc1 + [H],367
C-S,O=[S](=O)NCS + [c]1ccccc1,357
C-N,[NH]S(=O)(=O)c1ccccc1 + [CH2]S,345
N-S,O=[S](=O)c1ccccc1 + [NH]CS,304
C-S,[CH2]NS(=O)(=O)c1ccccc1 + [SH],290